Conformers, computed (gas phase, atoms numbered as in the SMILES, hydrogens last, ±0.1 kcal/mol)

**NN[C@H]1[C@H]2C[C@H](NO)NCC[C@]12CCCc1ccnnc1**

conformer	shape	energy above the lowest (kcal/mol)
1	H22-N1-N2-C3 31°; N1-N2-C3-C4 80°; C5-C6-N7-O8 -179°; C6-N7-O8-H31 -123°; C11-C12-C13-C14 -61°; hydrogen bond N9-H···O8 2.17 Å	0.00
2	H22-N1-N2-C3 -29°; N1-N2-C3-C4 72°; C5-C6-N7-O8 -179°; C6-N7-O8-H31 -123°; C11-C12-C13-C14 -81°; hydrogen bond N9-H···O8 2.19 Å	1.04
3	H22-N1-N2-C3 163°; N1-N2-C3-C4 -171°; C5-C6-N7-O8 -72°; C6-N7-O8-H31 128°; C11-C12-C13-C14 -74°	1.40
4	H22-N1-N2-C3 -159°; N1-N2-C3-C4 76°; C5-C6-N7-O8 -179°; C6-N7-O8-H31 -123°; C11-C12-C13-C14 -77°; hydrogen bond N9-H···O8 2.18 Å	1.45
5	H22-N1-N2-C3 161°; N1-N2-C3-C4 -177°; C5-C6-N7-O8 -175°; C6-N7-O8-H31 -125°; C11-C12-C13-C14 -91°	3.17

**NN[C@H]1[C@H]2C[C@@H](NO)NCC[C@@]12CCCc1ccnnc1**

conformer	shape	energy above the lowest (kcal/mol)
1	H22-N1-N2-C3 -32°; N1-N2-C3-C4 -159°; C5-C6-N7-O8 -58°; C6-N7-O8-H31 -123°; C11-C12-C13-C14 70°	0.00
2	H22-N1-N2-C3 84°; N1-N2-C3-C4 -162°; C5-C6-N7-O8 -165°; C6-N7-O8-H31 -131°; C11-C12-C13-C14 -73°	2.09
3	H22-N1-N2-C3 -84°; N1-N2-C3-C4 -153°; C5-C6-N7-O8 177°; C6-N7-O8-H31 126°; C11-C12-C13-C14 -163°	3.02
4	H22-N1-N2-C3 83°; N1-N2-C3-C4 -161°; C5-C6-N7-O8 -69°; C6-N7-O8-H31 125°; C11-C12-C13-C14 -64°	3.15
5	H22-N1-N2-C3 160°; N1-N2-C3-C4 79°; C5-C6-N7-O8 -58°; C6-N7-O8-H31 -123°; C11-C12-C13-C14 74°	4.17

**NN[C@H]1C[C@H](Br)[C@H]2NC[C@H](/N=C\[C@@H]3CCSC3)C[C@@]12N**

conformer	shape	energy above the lowest (kcal/mol)
1	H21-N1-N2-C3 -92°; N1-N2-C3-C4 66°; C9-C10-N11-C12 155°; N11-C12-C13-C14 -118°; C18-C19-N20-H43 -175°; C5 on C7 equatorial; N11 on C10 equatorial; N20 on C19 equatorial; C3 on C19 axial	0.00
2	H21-N1-N2-C3 84°; N1-N2-C3-C4 66°; C9-C10-N11-C12 90°; N11-C12-C13-C14 -129°; C18-C19-N20-H43 55°; C5 on C7 equatorial; N11 on C10 equatorial; N20 on C19 equatorial; C3 on C19 axial	0.38
3	H21-N1-N2-C3 -167°; N1-N2-C3-C4 62°; C9-C10-N11-C12 157°; N11-C12-C13-C14 -124°; C18-C19-N20-H43 -61°; C5 on C7 equatorial; N11 on C10 equatorial; N20 on C19 equatorial; C3 on C19 axial	0.99
4	H21-N1-N2-C3 -149°; N1-N2-C3-C4 -41°; C9-C10-N11-C12 91°; N11-C12-C13-C14 -135°; C18-C19-N20-H43 -37°; C5 on C7 axial; N11 on C10 axial; N20 on C19 axial; C3 on C19 equatorial; hydrogen bond N20-H···N11 2.17 Å	1.09
5	H21-N1-N2-C3 -80°; N1-N2-C3-C4 157°; C9-C10-N11-C12 111°; N11-C12-C13-C14 -78°; C18-C19-N20-H43 -55°; hydrogen bond N20-H···N11 2.23 Å	2.53

**NN[C@H]1C[C@H](Br)[C@H]2NC[C@@H](/N=C/[C@H]3CCSC3)C[C@]12N**

conformer	shape	energy above the lowest (kcal/mol)
1	H21-N1-N2-C3 -158°; N1-N2-C3-C4 -177°; C9-C10-N11-C12 -127°; N11-C12-C13-C14 114°; C18-C19-N20-H43 52°; C5 on C7 equatorial; N11 on C10 axial; N20 on C19 axial; C3 on C19 equatorial; hydrogen bond N20-H···N11 2.13 Å	0.00
2	H21-N1-N2-C3 -157°; N1-N2-C3-C4 -178°; C9-C10-N11-C12 -114°; N11-C12-C13-C14 -115°; C18-C19-N20-H43 167°; C5 on C7 equatorial; N11 on C10 axial; N20 on C19 axial; C3 on C19 equatorial; hydrogen bond N20-H···N11 2.10 Å	0.06
3	H21-N1-N2-C3 31°; N1-N2-C3-C4 66°; C9-C10-N11-C12 -116°; N11-C12-C13-C14 126°; C18-C19-N20-H43 -76°; C5 on C7 equatorial; N11 on C10 axial; N20 on C19 axial; C3 on C19 equatorial; hydrogen bond N20-H···N11 2.22 Å	0.94
4	H21-N1-N2-C3 -158°; N1-N2-C3-C4 76°; C9-C10-N11-C12 -126°; N11-C12-C13-C14 1°; C18-C19-N20-H43 68°; C5 on C7 equatorial; N11 on C10 axial; N20 on C19 axial; C3 on C19 equatorial; hydrogen bond N20-H···N11 2.26 Å	2.63
5	H21-N1-N2-C3 -155°; N1-N2-C3-C4 -35°; C9-C10-N11-C12 -121°; N11-C12-C13-C14 -118°; C18-C19-N20-H43 64°; C5 on C7 equatorial; N11 on C10 axial; N20 on C19 axial; C3 on C19 equatorial; hydrogen bond N1-H···N20 2.16 Å	3.38

**NN[C@H]1C[C@H](Br)[C@H]2NC[C@@H](/N=C/[C@H]3CCSC3)C[C@@]12N**

conformer	shape	energy above the lowest (kcal/mol)
1	H21-N1-N2-C3 85°; N1-N2-C3-C4 65°; C9-C10-N11-C12 -118°; N11-C12-C13-C14 124°; C18-C19-N20-H43 65°; C5 on C7 axial; N11 on C10 equatorial; N20 on C19 axial; C3 on C19 equatorial	0.00
2	H21-N1-N2-C3 23°; N1-N2-C3-C4 -179°; C9-C10-N11-C12 -127°; N11-C12-C13-C14 -136°; C18-C19-N20-H43 -179°; C5 on C7 axial; N11 on C10 equatorial; N20 on C19 axial; C3 on C19 equatorial; hydrogen bond N1-H···N20 2.23 Å	0.21
3	H21-N1-N2-C3 90°; N1-N2-C3-C4 163°; C9-C10-N11-C12 -124°; N11-C12-C13-C14 118°; C18-C19-N20-H43 55°; C5 on C7 axial; N11 on C10 equatorial; N20 on C19 axial; C3 on C19 equatorial	0.97
4	H21-N1-N2-C3 74°; N1-N2-C3-C4 163°; C9-C10-N11-C12 -124°; N11-C12-C13-C14 -1°; C18-C19-N20-H43 -178°; C5 on C7 axial; N11 on C10 equatorial; N20 on C19 axial; C3 on C19 equatorial	1.05
5	H21-N1-N2-C3 -61°; N1-N2-C3-C4 76°; C9-C10-N11-C12 -126°; N11-C12-C13-C14 15°; C18-C19-N20-H43 51°; C5 on C7 axial; N11 on C10 equatorial; N20 on C19 axial; C3 on C19 equatorial	2.51

**NN[C@H]1C[C@H](Br)NN1**

conformer	shape	energy above the lowest (kcal/mol)
1	H9-N1-N2-C3 -82°; N1-N2-C3-C4 -69°	0.00
2	H9-N1-N2-C3 76°; N1-N2-C3-C4 175°	0.98
3	H9-N1-N2-C3 -32°; N1-N2-C3-C4 -76°	1.47
4	H9-N1-N2-C3 -164°; N1-N2-C3-C4 180°	1.50
5	H9-N1-N2-C3 95°; N1-N2-C3-C4 -64°	4.37